Enthalpies of isomers of C11H9N3O4S, computed (isolated molecules, 298.15 K, ±0.8 kcal/mol)

isomer: enthalpy above the lowest of these (kcal/mol)
- O=C(OCS(=O)(=O)c1ccccc1)c1cncnn1: 3.2
- C#Cc1nocc1S(=O)(=O)COCc1cccnn1: 90.4
- CS(=O)(=O)c1cnncc1OC(=O)c1cccnc1: 0.0
- N#Cc1ccnc(OC(=O)C2CC2)c1SC[N+](=O)[O-]: 47.9
- Cc1cc(NS(=O)(=O)c2nnco2)cc2ccoc12: 2.0
- O=C(CCSc1nonc1[N+](=O)[O-])c1ccccc1: 87.6